Electron affinities of radicals, calculated (gas phase, 298.15 K, ±2 kJ/mol)

radical,anion,electron affinity (kJ/mol)
Nc1cc(S)cc(C[O])n1,Nc1cc(S)cc(C[O-])n1,215.1
[NH]c1cc(S)cc(CO)n1,[NH-]c1cc(S)cc(CO)n1,242.5
Nc1cc([S])cc(CO)n1,Nc1cc([S-])cc(CO)n1,285.0